# Bond lengths and angles, calculated (isolated molecules, atoms numbered as in the SMILES, hydrogens last)

## CO/C(Cc1ccc(N)cc1)=N\COC(C)=O

{"bond": "C1-O2", "length_angstrom": 1.425}
{"bond": "O2-C3", "length_angstrom": 1.358}
{"bond": "C3-C4", "length_angstrom": 1.500}
{"bond": "C4-C5", "length_angstrom": 1.515}
{"bond": "C5:C6", "length_angstrom": 1.393}
{"bond": "C6:C7", "length_angstrom": 1.389}
{"bond": "C7:C8", "length_angstrom": 1.395}
{"bond": "C8-N9", "length_angstrom": 1.398}
{"bond": "C8:C10", "length_angstrom": 1.396}
{"bond": "C10:C11", "length_angstrom": 1.388}
{"bond": "C3=N12", "length_angstrom": 1.268}
{"bond": "N12-C13", "length_angstrom": 1.435}
{"bond": "C13-O14", "length_angstrom": 1.430}
{"bond": "O14-C15", "length_angstrom": 1.345}
{"bond": "C15-C16", "length_angstrom": 1.499}
{"bond": "C15=O17", "length_angstrom": 1.205}
{"bond": "C11:C5", "length_angstrom": 1.395}

{"angle": "C1-O2-C3", "value_degrees": 119.3}
{"angle": "O2-C3-C4", "value_degrees": 119.9}
{"angle": "O2-C3-N12", "value_degrees": 120.1}
{"angle": "C4-C3-N12", "value_degrees": 119.9}
{"angle": "C3-C4-C5", "value_degrees": 111.6}
{"angle": "C4-C5-C6", "value_degrees": 120.6}
{"angle": "C4-C5-C11", "value_degrees": 121.1}
{"angle": "C6-C5-C11", "value_degrees": 118.3}
{"angle": "C5-C6-C7", "value_degrees": 121.3}
{"angle": "C6-C7-C8", "value_degrees": 120.3}
{"angle": "C7-C8-N9", "value_degrees": 120.7}
{"angle": "C7-C8-C10", "value_degrees": 118.6}
{"angle": "N9-C8-C10", "value_degrees": 120.7}
{"angle": "C8-C10-C11", "value_degrees": 120.8}

## OB(OC(F)(F)F)c1cnon1

{"bond": "O1-B2", "length_angstrom": 1.340}
{"bond": "B2-O3", "length_angstrom": 1.378}
{"bond": "O3-C4", "length_angstrom": 1.353}
{"bond": "C4-F5", "length_angstrom": 1.327}
{"bond": "C4-F6", "length_angstrom": 1.327}
{"bond": "C4-F7", "length_angstrom": 1.322}
{"bond": "B2-C8", "length_angstrom": 1.558}
{"bond": "C8:C9", "length_angstrom": 1.423}
{"bond": "C9:N10", "length_angstrom": 1.301}
{"bond": "N10:O11", "length_angstrom": 1.371}
{"bond": "O11:N12", "length_angstrom": 1.358}
{"bond": "N12:C8", "length_angstrom": 1.310}

{"angle": "O1-B2-O3", "value_degrees": 121.4}
{"angle": "O1-B2-C8", "value_degrees": 122.9}
{"angle": "O3-B2-C8", "value_degrees": 115.7}
{"angle": "B2-O3-C4", "value_degrees": 123.2}
{"angle": "O3-C4-F5", "value_degrees": 111.8}
{"angle": "O3-C4-F6", "value_degrees": 111.7}
{"angle": "O3-C4-F7", "value_degrees": 108.3}
{"angle": "F5-C4-F6", "value_degrees": 108.3}
{"angle": "F5-C4-F7", "value_degrees": 108.3}
{"angle": "F6-C4-F7", "value_degrees": 108.3}
{"angle": "B2-C8-C9", "value_degrees": 133.3}
{"angle": "B2-C8-N12", "value_degrees": 119.3}
{"angle": "C9-C8-N12", "value_degrees": 107.4}
{"angle": "C8-C9-N10", "value_degrees": 109.4}

## C=CCCC(=O)CC#N

{"bond": "C1=C2", "length_angstrom": 1.332}
{"bond": "C2-C3", "length_angstrom": 1.497}
{"bond": "C3-C4", "length_angstrom": 1.536}
{"bond": "C4-C5", "length_angstrom": 1.507}
{"bond": "C5=O6", "length_angstrom": 1.206}
{"bond": "C5-C7", "length_angstrom": 1.533}
{"bond": "C7-C8", "length_angstrom": 1.459}
{"bond": "C8#N9", "length_angstrom": 1.156}

{"angle": "C1-C2-C3", "value_degrees": 124.1}
{"angle": "C2-C3-C4", "value_degrees": 112.1}
{"angle": "C3-C4-C5", "value_degrees": 112.4}
{"angle": "C4-C5-O6", "value_degrees": 123.2}
{"angle": "C4-C5-C7", "value_degrees": 117.9}
{"angle": "O6-C5-C7", "value_degrees": 118.8}
{"angle": "C5-C7-C8", "value_degrees": 113.8}
{"angle": "C7-C8-N9", "value_degrees": 178.1}

## NC[C@@H]1CCCC[C@@H]1c1ccccc1

{"bond": "N1-C2", "length_angstrom": 1.465}
{"bond": "C2-C3", "length_angstrom": 1.527}
{"bond": "C3-C4", "length_angstrom": 1.531}
{"bond": "C4-C5", "length_angstrom": 1.526}
{"bond": "C5-C6", "length_angstrom": 1.525}
{"bond": "C6-C7", "length_angstrom": 1.526}
{"bond": "C7-C8", "length_angstrom": 1.528}
{"bond": "C8-C9", "length_angstrom": 1.512}
{"bond": "C9:C10", "length_angstrom": 1.398}
{"bond": "C10:C11", "length_angstrom": 1.389}
{"bond": "C11:C12", "length_angstrom": 1.391}
{"bond": "C12:C13", "length_angstrom": 1.389}
{"bond": "C13:C14", "length_angstrom": 1.392}
{"bond": "C8-C3", "length_angstrom": 1.545}
{"bond": "C14:C9", "length_angstrom": 1.394}

{"angle": "N1-C2-C3", "value_degrees": 109.9}
{"angle": "C2-C3-C4", "value_degrees": 112.2}
{"angle": "C2-C3-C8", "value_degrees": 112.8}
{"angle": "C4-C3-C8", "value_degrees": 109.8}
{"angle": "C3-C4-C5", "value_degrees": 112.3}
{"angle": "C4-C5-C6", "value_degrees": 111.3}
{"angle": "C5-C6-C7", "value_degrees": 111.2}
{"angle": "C6-C7-C8", "value_degrees": 110.6}
{"angle": "C7-C8-C9", "value_degrees": 114.6}
{"angle": "C7-C8-C3", "value_degrees": 111.0}
{"angle": "C9-C8-C3", "value_degrees": 111.9}
{"angle": "C8-C9-C10", "value_degrees": 118.9}
{"angle": "C8-C9-C14", "value_degrees": 123.0}
{"angle": "C10-C9-C14", "value_degrees": 118.1}

## CC(=O)N[C@@H]1C[C@@H]([N+](=O)[O-])S[C@@H]2SCCC[C@@H]21

{"bond": "C1-C2", "length_angstrom": 1.508}
{"bond": "C2=O3", "length_angstrom": 1.217}
{"bond": "C2-N4", "length_angstrom": 1.363}
{"bond": "N4-C5", "length_angstrom": 1.450}
{"bond": "C5-C6", "length_angstrom": 1.524}
{"bond": "C6-C7", "length_angstrom": 1.525}
{"bond": "C7-N8", "length_angstrom": 1.520}
{"bond": "N8=O9", "length_angstrom": 1.219}
{"bond": "N8-O10", "length_angstrom": 1.221}
{"bond": "C7-S11", "length_angstrom": 1.790}
{"bond": "S11-C12", "length_angstrom": 1.823}
{"bond": "C12-S13", "length_angstrom": 1.801}
{"bond": "S13-C14", "length_angstrom": 1.809}
{"bond": "C14-C15", "length_angstrom": 1.519}
{"bond": "C15-C16", "length_angstrom": 1.525}
{"bond": "C16-C17", "length_angstrom": 1.526}
{"bond": "C17-C5", "length_angstrom": 1.539}
{"bond": "C17-C12", "length_angstrom": 1.528}

{"angle": "C1-C2-O3", "value_degrees": 122.4}
{"angle": "C1-C2-N4", "value_degrees": 115.8}
{"angle": "O3-C2-N4", "value_degrees": 121.9}
{"angle": "C2-N4-C5", "value_degrees": 121.1}
{"angle": "N4-C5-C6", "value_degrees": 108.3}
{"angle": "N4-C5-C17", "value_degrees": 111.7}
{"angle": "C6-C5-C17", "value_degrees": 113.5}
{"angle": "C5-C6-C7", "value_degrees": 114.2}
{"angle": "C6-C7-N8", "value_degrees": 107.6}
{"angle": "C6-C7-S11", "value_degrees": 115.4}
{"angle": "N8-C7-S11", "value_degrees": 112.4}
{"angle": "C7-N8-O9", "value_degrees": 118.3}
{"angle": "C7-N8-O10", "value_degrees": 116.1}
{"angle": "O9-N8-O10", "value_degrees": 125.6}

## CC(=O)N[C@@H]1C[C@@H]([N+](=O)[O-])S[C@H]2SCCC[C@@H]21

{"bond": "C1-C2", "length_angstrom": 1.508}
{"bond": "C2=O3", "length_angstrom": 1.217}
{"bond": "C2-N4", "length_angstrom": 1.363}
{"bond": "N4-C5", "length_angstrom": 1.455}
{"bond": "C5-C6", "length_angstrom": 1.529}
{"bond": "C6-C7", "length_angstrom": 1.516}
{"bond": "C7-N8", "length_angstrom": 1.503}
{"bond": "N8=O9", "length_angstrom": 1.219}
{"bond": "N8-O10", "length_angstrom": 1.220}
{"bond": "C7-S11", "length_angstrom": 1.806}
{"bond": "S11-C12", "length_angstrom": 1.819}
{"bond": "C12-S13", "length_angstrom": 1.814}
{"bond": "S13-C14", "length_angstrom": 1.806}
{"bond": "C14-C15", "length_angstrom": 1.519}
{"bond": "C15-C16", "length_angstrom": 1.523}
{"bond": "C16-C17", "length_angstrom": 1.531}
{"bond": "C17-C5", "length_angstrom": 1.534}
{"bond": "C17-C12", "length_angstrom": 1.530}

{"angle": "C1-C2-O3", "value_degrees": 122.4}
{"angle": "C1-C2-N4", "value_degrees": 115.9}
{"angle": "O3-C2-N4", "value_degrees": 121.7}
{"angle": "C2-N4-C5", "value_degrees": 120.8}
{"angle": "N4-C5-C6", "value_degrees": 110.4}
{"angle": "N4-C5-C17", "value_degrees": 111.4}
{"angle": "C6-C5-C17", "value_degrees": 113.3}
{"angle": "C5-C6-C7", "value_degrees": 110.7}
{"angle": "C6-C7-N8", "value_degrees": 109.1}
{"angle": "C6-C7-S11", "value_degrees": 112.7}
{"angle": "N8-C7-S11", "value_degrees": 108.4}
{"angle": "C7-N8-O9", "value_degrees": 118.5}
{"angle": "C7-N8-O10", "value_degrees": 115.6}
{"angle": "O9-N8-O10", "value_degrees": 125.9}